Isomers of C5H9NO (calculated, isolated molecules, 298.15 K, from a machine-learned potential, ±0.3 kcal/mol):

isomer	ΔH relative to the lowest isomer listed (kcal/mol)
C=C[C@@H]1O[C@H]1CN	11.8
C=CCNCC=O	0.0